Computed reaction enthalpies from bond strengths (gas phase, 298.15 K, bond dissociation enthalpies in kcal/mol, from a machine-learned potential, ±0.5 kcal/mol)

FC(F)(F)NC(=S)NC1CC1 + O → OC(F)(F)F + NC(=S)NC1CC1: ΔH -4.3 kcal/mol
  broken: C-N in FC(F)(F)NC(=S)NC1CC1 89.6, O-H in O 118.6
  formed: C-O in OC(F)(F)F 114.6, N-H in NC(=S)NC1CC1 97.9

CC(N)C(=O)NCS + Br → NBr + CCC(=O)NCS: ΔH 24.1 kcal/mol
  broken: N-C in CC(N)C(=O)NCS 82.2, Br-H in Br 87.2
  formed: N-Br in NBr 52.1, C-H in CCC(=O)NCS 93.2